# Reaction enthalpies from bond strengths (calculated, gas phase, 298.15 K, bond dissociation enthalpies in kJ/mol, ±2 kJ/mol)

NCCCCN[N+](=O)[O-] + [H][H] -> CN[N+](=O)[O-] + CCCN; broken C-C in NCCCCN[N+](=O)[O-] 368, H-H in [H][H] 435; formed C-H in CN[N+](=O)[O-] 396, C-H in CCCN 424; ΔH 803 - 820 = -17 kJ/mol

O=C(O)CCCCC(=O)OO + Cl -> O=C(CCCCCl)OO + O=CO; broken C-C in O=C(O)CCCCC(=O)OO 389, Cl-H in Cl 431; formed C-Cl in O=C(CCCCCl)OO 355, C-H in O=CO 412; ΔH 820 - 767 = 53 kJ/mol